**Bond strengths (calculated, isolated molecules, 298.15 K, ±0.5 kcal/mol)**

**NC1CCC(=O)N1**

bond	radicals formed	bond dissociation enthalpy (kcal/mol)
N-H	NC1CCC(=O)[N]1 + [H]	109.0
N-H	[NH]C1CCC(=O)N1 + [H]	102.0
C-H	NC1[CH]CC(=O)N1 + [H]	98.7
C-H	NC1C[CH]C(=O)N1 + [H]	95.6
C-H	N[C]1CCC(=O)N1 + [H]	92.3
C-N	[NH2] + O=C1CC[CH]N1	84.1

**CC(=O)Nc1ccncc1N(C)C1NCNC2CCSC21**

bond	radicals formed	bond dissociation enthalpy (kcal/mol)
C-N	CC([NH])=O + CN(c1[c]ccnc1)C1NCNC2CCSC21	115.6
C-H	CC(=O)Nc1[c]cncc1N(C)C1NCNC2CCSC21 + [H]	113.9
C-H	CC(=O)Nc1c[c]ncc1N(C)C1NCNC2CCSC21 + [H]	107.8
C-H	CC(=O)Nc1ccn[c]c1N(C)C1NCNC2CCSC21 + [H]	105.6
N-H	CC(=O)[N]c1ccncc1N(C)C1NCNC2CCSC21 + [H]	104.0
C-N	CC(=O)Nc1[c]cncc1 + C[N]C1NCNC2CCSC21	100.2
C-H	CC(=O)Nc1ccncc1N(C)C1NCNC2[CH]CSC21 + [H]	100.0
N-H	CC(=O)Nc1ccncc1N(C)C1[N]CNC2CCSC21 + [H]	98.4
C-H	[CH2]C(=O)Nc1ccncc1N(C)C1NCNC2CCSC21 + [H]	98.0
N-H	CC(=O)Nc1ccncc1N(C)C1NC[N]C2CCSC21 + [H]	96.4
C-H	[CH2]N(c1cnccc1NC(C)=O)C1NCNC2CCSC21 + [H]	95.1
C-H	CC(=O)Nc1ccncc1N(C)C1N[CH]NC2CCSC21 + [H]	93.6
C-H	CC(=O)Nc1ccncc1N(C)C1NCNC2CCS[C]21 + [H]	93.3
C-H	CC(=O)Nc1ccncc1N(C)C1NCN[C]2CCSC21 + [H]	92.8
C-H	CC(=O)Nc1ccncc1N(C)C1NCNC2C[CH]SC21 + [H]	91.1
C-H	CC(=O)Nc1ccncc1N(C)[C]1NCNC2CCSC12 + [H]	89.2
C-C	[CH3] + CN(c1cnccc1N[C]=O)C1NCNC2CCSC21	89.1
C-N	C[C]=O + CN(c1cnccc1[NH])C1NCNC2CCSC21	89.0
C-N	CC(=O)Nc1ccncc1[N]C1NCNC2CCSC21 + [CH3]	68.6
C-N	C[N]c1cnccc1NC(C)=O + [CH]1NCNC2CCSC12	63.9

**C#CC1CCCCC1C1CC1**

bond	radicals formed	bond dissociation enthalpy (kcal/mol)
C-H	[C]#CC1CCCCC1C1CC1 + [H]	132.6
C-C	[C]#C + [CH]1CCCCC1C1CC1	124.8
C-H	C#CC1CCCCC1C1[CH]C1 + [H]	108.8
C-H	C#CC1CCCCC1[C]1CC1 + [H]	106.8
C-H	C#CC1[CH]CCCC1C1CC1 + [H]	100.2
C-H	C#CC1CCC[CH]C1C1CC1 + [H]	99.6
C-H	C#CC1C[CH]CCC1C1CC1 + [H]	99.4
C-C	C#CC1[CH]CCCC1 + [CH]1CC1	99.2
C-H	C#CC1CC[CH]CC1C1CC1 + [H]	98.9
C-H	C#CC1CCCC[C]1C1CC1 + [H]	97.1
C-H	C#C[C]1CCCCC1C1CC1 + [H]	87.6

**CCCSC(C)=O**

bond	radicals formed	bond dissociation enthalpy (kcal/mol)
C-H	[CH2]CCSC(C)=O + [H]	101.7
C-H	C[CH]CSC(C)=O + [H]	97.8
C-H	[CH2]C(=O)SCCC + [H]	97.0
C-H	CC[CH]SC(C)=O + [H]	95.3
C-C	[CH3] + [CH2]CSC(C)=O	89.2
C-C	[CH2]C + [CH2]SC(C)=O	83.8
C-C	CCCS[C]=O + [CH3]	83.3
C-S	[CH2]CC + CC(=O)[S]	78.1
C-S	CCC[S] + C[C]=O	75.8

**O=C(O)c1ccnc(Cc2ccccc2)n1**

bond	radicals formed	bond dissociation enthalpy (kcal/mol)
C-H	O=C(O)c1[c]cnc(Cc2ccccc2)n1 + [H]	117.3
C-H	O=C(O)c1ccnc(Cc2[c]cccc2)n1 + [H]	113.2
O-H	[O]C(=O)c1ccnc(Cc2ccccc2)n1 + [H]	113.0
C-O	O=[C]c1ccnc(Cc2ccccc2)n1 + [OH]	113.0
C-H	O=C(O)c1ccnc(Cc2cc[c]cc2)n1 + [H]	113.0
C-H	O=C(O)c1ccnc(Cc2c[c]ccc2)n1 + [H]	112.7
C-H	O=C(O)c1c[c]nc(Cc2ccccc2)n1 + [H]	107.6
C-C	O=[C]O + [c]1ccnc(Cc2ccccc2)n1	100.2
C-C	[CH2]c1nccc(C(=O)O)n1 + [c]1ccccc1	93.3
C-C	O=C(O)c1ccn[c]n1 + [CH2]c1ccccc1	91.5
C-H	O=C(O)c1ccnc([CH]c2ccccc2)n1 + [H]	83.3

**CC(=O)n1nccc1Cl**

bond	radicals formed	bond dissociation enthalpy (kcal/mol)
C-H	CC(=O)n1nc[c]c1Cl + [H]	121.4
C-H	CC(=O)n1n[c]cc1Cl + [H]	116.7
C-Cl	CC(=O)n1[c]ccn1 + [Cl]	97.9
C-H	[CH2]C(=O)n1nccc1Cl + [H]	97.7
C-C	[CH3] + O=[C]n1nccc1Cl	92.3
C-N	C[C]=O + ClC1=CC=N[N]1	89.7

**C#CCNC(=O)c1cccc(C(=O)OC)c1**

bond	radicals formed	bond dissociation enthalpy (kcal/mol)
C-H	[C]#CCNC(=O)c1cccc(C(=O)OC)c1 + [H]	133.7
C-C	[C]#C + [CH2]NC(=O)c1cccc(C(=O)OC)c1	115.7
C-H	C#CCNC(=O)c1cc[c]c(C(=O)OC)c1 + [H]	114.0
C-H	C#CCNC(=O)c1c[c]cc(C(=O)OC)c1 + [H]	113.1
C-H	C#CCNC(=O)c1[c]c(C(=O)OC)ccc1 + [H]	112.0
C-H	C#CCNC(=O)c1[c]ccc(C(=O)OC)c1 + [H]	111.7
C-C	C#CCNC(=O)c1c[c]ccc1 + CO[C]=O	108.1
N-H	C#CC[N]C(=O)c1cccc(C(=O)OC)c1 + [H]	107.6
C-C	C#CCN[C]=O + COC(=O)c1c[c]ccc1	102.0
C-O	C#CCNC(=O)c1cccc([C]=O)c1 + C[O]	101.1
C-H	C#CCNC(=O)c1cccc(C(=O)O[CH2])c1 + [H]	99.8
C-N	C#CC[NH] + COC(=O)c1cccc([C]=O)c1	96.9
C-O	C#CCNC(=O)c1cccc(C([O])=O)c1 + [CH3]	88.3
C-H	C#C[CH]NC(=O)c1cccc(C(=O)OC)c1 + [H]	82.0
C-N	C#C[CH2] + COC(=O)c1cccc(C([NH])=O)c1	81.7